**Electron affinities of radicals, computed (gas phase, 298.15 K, from a machine-learned potential, ±0.02 eV)**

radical: anion; electron affinity (eV)
- [CH2]S(=O)(=O)c1ccc(CC)nn1: [CH2-]S(=O)(=O)c1ccc(CC)nn1; 2.527
- CN(C)c1ccc(C([NH])=O)nn1: CN(C)c1ccc(C([NH-])=O)nn1; 2.941
- CN(C)c1ccc(C[NH])nn1: CN(C)c1ccc(C[NH-])nn1; 1.184
- CN(C)c1ccc(C[O])nn1: CN(C)c1ccc(C[O-])nn1; 2.263